# Conformers of c1cnnc(OC/N=N\c2ccc3c(n2)NCC3)c1, computed (gas phase, atoms numbered as in the SMILES, hydrogens last, ±0.4 kJ/mol)

conformer  shape                                                                     energy above the lowest (kJ/mol)
1          N4-C5-O6-C7 6°; C5-O6-C7-N8 73°; O6-C7-N8-N9 -154°; N8-N9-C10-C11 132°    0.0
2          N4-C5-O6-C7 -5°; C5-O6-C7-N8 -73°; O6-C7-N8-N9 155°; N8-N9-C10-C11 -131°  0.8